# Conformers of N#CCCC(=O)SCC(N)=O (calculated, isolated molecules, atoms numbered as in the SMILES, hydrogens last, ±0.1 kcal/mol)

| conformer | shape | energy above the lowest (kcal/mol) |
| --- | --- | --- |
| 1 | C2-C3-C4-C5 180°; C3-C4-C5-O6 -8°; C4-C5-S7-C8 176°; C5-S7-C8-C9 88°; S7-C8-C9-N10 -83°; hydrogen bond N10-H···O6 2.10 Å | 0.00 |
| 2 | C2-C3-C4-C5 67°; C3-C4-C5-O6 36°; C4-C5-S7-C8 180°; C5-S7-C8-C9 86°; S7-C8-C9-N10 -84°; hydrogen bond N10-H···O6 2.10 Å | 0.08 |
| 3 | C2-C3-C4-C5 53°; C3-C4-C5-O6 -100°; C4-C5-S7-C8 -171°; C5-S7-C8-C9 87°; S7-C8-C9-N10 -83°; hydrogen bond N10-H···O6 2.14 Å | 0.87 |
| 4 | C2-C3-C4-C5 69°; C3-C4-C5-O6 29°; C4-C5-S7-C8 -178°; C5-S7-C8-C9 76°; S7-C8-C9-N10 16° | 2.60 |